Conformers, calculated (gas phase, atoms numbered as in the SMILES, hydrogens last, from a machine-learned potential, ±0.1 kcal/mol)

O=C(CF)CC(=O)c1cccs1

{"conformer": "1", "shape": "O1-C2-C3-F4 166°; O1-C2-C5-C6 113°; C2-C5-C6-O7 -5°; C5-C6-C8-C9 1°", "relative_energy_kcal_per_mol": 0.00}
{"conformer": "2", "shape": "O1-C2-C3-F4 167°; O1-C2-C5-C6 114°; C2-C5-C6-O7 -7°; C5-C6-C8-C9 179°", "relative_energy_kcal_per_mol": 0.76}
{"conformer": "3", "shape": "O1-C2-C3-F4 6°; O1-C2-C5-C6 -101°; C2-C5-C6-O7 -96°; C5-C6-C8-C9 -4°", "relative_energy_kcal_per_mol": 1.37}
{"conformer": "4", "shape": "O1-C2-C3-F4 149°; O1-C2-C5-C6 95°; C2-C5-C6-O7 95°; C5-C6-C8-C9 4°", "relative_energy_kcal_per_mol": 1.53}

O=C(CF)CC(=O)c1ccncc1

{"conformer": "1", "shape": "O1-C2-C3-F4 168°; O1-C2-C5-C6 113°; C2-C5-C6-O7 -5°; C5-C6-C8-C9 -180°", "relative_energy_kcal_per_mol": 0.00}
{"conformer": "2", "shape": "O1-C2-C3-F4 -152°; O1-C2-C5-C6 -93°; C2-C5-C6-O7 -87°; C5-C6-C8-C9 166°", "relative_energy_kcal_per_mol": 1.74}
{"conformer": "3", "shape": "O1-C2-C3-F4 171°; O1-C2-C5-C6 114°; C2-C5-C6-O7 120°; C5-C6-C8-C9 171°", "relative_energy_kcal_per_mol": 2.01}
{"conformer": "4", "shape": "O1-C2-C3-F4 161°; O1-C2-C5-C6 -34°; C2-C5-C6-O7 115°; C5-C6-C8-C9 -9°", "relative_energy_kcal_per_mol": 2.04}